# Isomers, calculated (gas phase, 298.15 K)

## C3H4F3NO (±0.4 kcal/mol)

isomer: enthalpy above the lowest of these (kcal/mol)
C=NCOC(F)(F)F: 0.0
N[C@@H]1O[C@H]1C(F)(F)F: 6.8

## C5H8F2O2 (±0.19 kcal/mol)

CO[C@@H](O)/C=C\C(F)F: 1.8
CO[C@@H](O)/C=C/C(F)F: 0.0

## C8H14O2S (±0.2 kcal/mol)

C1C[C@@H]2CSCC[C@@H]2OCO1: 0.0
C1C[C@@H]2CSCC[C@H]2OCO1: 2.3

## C7H13N (±0.4 kcal/mol)

CCC/N=C/C1CC1: 9.5
CCCC#CCCN: 16.1
CC/N=C/C1CCC1: 8.7
C/C=N/CC1CCC1: 8.1
C=C/C=N/CC(C)C: 0.0

## C7H11F2P (±0.2 kcal/mol)

CP(C)/C=C\C=C\C(F)F: 0.6
CP(C)/C=C\C=C/C(F)F: 2.9
CP(C)/C=C/C=C\C(F)F: 1.9
CP(C)/C=C/C=C/C(F)F: 0.0

## C12H18N4O5S (±0.3 kcal/mol)

C[C@@H](Oc1snc2c1[C@@H](N)[C@H](C(N)=O)[C@H](CCO)C2)[N+](=O)[O-]: 0.0
C[C@@H](Oc1snc2c1[C@@H](N)[C@H](C(N)=O)[C@@H](CCO)C2)[N+](=O)[O-]: 2.9
C[C@@H](Oc1snc2c1[C@@H](N)[C@@H](C(N)=O)[C@H](CCO)C2)[N+](=O)[O-]: 4.4
C[C@@H](Oc1snc2c1[C@@H](N)[C@@H](C(N)=O)[C@@H](CCO)C2)[N+](=O)[O-]: 6.3

## C6H14N2O2 (±0.5 kcal/mol)

CN(C)C[C@@H](CCO)N=O: 76.8
CC(=O)NC[C@@H](CN)CO: 0.0
CC(=O)N[C@@H](CO)CCN: 1.0

## C12H19ClFN5O3S2 (±0.3 kcal/mol)

CC(=O)N[C@@]1([C@@H](O)[C@](C)(Cl)Oc2nnsn2)CCN[C@H](F)CCS1: 0.9
CC(=O)N[C@@]1([C@@H](O)[C@@](C)(Cl)Oc2nnsn2)CCN[C@H](F)CCS1: 4.9
CC(=O)N[C@@]1([C@@H](O)[C@@](C)(Cl)Oc2nnsn2)CCN[C@@H](F)CCS1: 2.0
CC(=O)N[C@@]1([C@@H](O)[C@](C)(Cl)Oc2nnsn2)CCN[C@@H](F)CCS1: 0.0